# Calculated bond strengths (gas phase, 298.15 K, some bonds left out, from a machine-learned potential, ±2 kJ/mol)

## CCN1CCC(F)CC1

{"bond": "C-C", "radicals_formed": "methyl radical, [CH3] + [CH2]N1CCC(F)CC1", "bond_dissociation_enthalpy_kj_per_mol": 341}
{"bond": "C-N", "radicals_formed": "ethyl radical, [CH2]C + FC1CC[N]CC1", "bond_dissociation_enthalpy_kj_per_mol": 336}
{"bond": "C-F", "radicals_formed": "CCN1CC[CH]CC1 + fluorine atom, [F]", "bond_dissociation_enthalpy_kj_per_mol": 483}
{"bond": "C-H", "radicals_formed": "[CH2]CN1CCC(F)CC1 + hydrogen atom, [H]", "bond_dissociation_enthalpy_kj_per_mol": 422}
{"bond": "C-H", "radicals_formed": "C[CH]N1CCC(F)CC1 + hydrogen atom, [H]", "bond_dissociation_enthalpy_kj_per_mol": 387}
{"bond": "C-H", "radicals_formed": "CCN1[CH]CC(F)CC1 + hydrogen atom, [H]", "bond_dissociation_enthalpy_kj_per_mol": 385}
{"bond": "C-H", "radicals_formed": "CCN1C[CH]C(F)CC1 + hydrogen atom, [H]", "bond_dissociation_enthalpy_kj_per_mol": 424}
{"bond": "C-H", "radicals_formed": "CCN1CC[C](F)CC1 + hydrogen atom, [H]", "bond_dissociation_enthalpy_kj_per_mol": 412}

## O=CCOC(=O)C(O)Br

{"bond": "C-C", "radicals_formed": "formyl radical, [CH]=O + [CH2]OC(=O)C(O)Br", "bond_dissociation_enthalpy_kj_per_mol": 340}
{"bond": "C-O", "radicals_formed": "[O]CC=O + O=[C]C(O)Br", "bond_dissociation_enthalpy_kj_per_mol": 425}
{"bond": "C-C", "radicals_formed": "O=[C]OCC=O + O[CH]Br", "bond_dissociation_enthalpy_kj_per_mol": 377}
{"bond": "C-O", "radicals_formed": "O=CCOC(=O)[CH]Br + hydroxyl radical, [OH]", "bond_dissociation_enthalpy_kj_per_mol": 384}
{"bond": "C-Br", "radicals_formed": "O=CCOC(=O)[CH]O + bromine atom, [Br]", "bond_dissociation_enthalpy_kj_per_mol": 231}
{"bond": "C-H", "radicals_formed": "O=[C]COC(=O)C(O)Br + hydrogen atom, [H]", "bond_dissociation_enthalpy_kj_per_mol": 376}
{"bond": "C-H", "radicals_formed": "O=C[CH]OC(=O)C(O)Br + hydrogen atom, [H]", "bond_dissociation_enthalpy_kj_per_mol": 380}
{"bond": "C-H", "radicals_formed": "O=CCOC(=O)[C](O)Br + hydrogen atom, [H]", "bond_dissociation_enthalpy_kj_per_mol": 381}
{"bond": "O-H", "radicals_formed": "[O]C(Br)C(=O)OCC=O + hydrogen atom, [H]", "bond_dissociation_enthalpy_kj_per_mol": 468}

## COCNC(=O)Cc1ccc(C)cc1

{"bond": "C-O", "radicals_formed": "methyl radical, [CH3] + Cc1ccc(CC(=O)NC[O])cc1", "bond_dissociation_enthalpy_kj_per_mol": 353}
{"bond": "C-O", "radicals_formed": "methoxy radical, C[O] + [CH2]NC(=O)Cc1ccc(C)cc1", "bond_dissociation_enthalpy_kj_per_mol": 345}
{"bond": "C-N", "radicals_formed": "[CH2]OC + Cc1ccc(CC([NH])=O)cc1", "bond_dissociation_enthalpy_kj_per_mol": 407}
{"bond": "C-N", "radicals_formed": "COC[NH] + Cc1ccc(C[C]=O)cc1", "bond_dissociation_enthalpy_kj_per_mol": 413}
{"bond": "C-C", "radicals_formed": "COCN[C]=O + [CH2]c1ccc(C)cc1", "bond_dissociation_enthalpy_kj_per_mol": 319}
{"bond": "C-C", "radicals_formed": "[CH2]C(=O)NCOC + Cc1cc[c]cc1", "bond_dissociation_enthalpy_kj_per_mol": 421}
{"bond": "C-C", "radicals_formed": "COCNC(=O)Cc1cc[c]cc1 + methyl radical, [CH3]", "bond_dissociation_enthalpy_kj_per_mol": 434}
{"bond": "C-H", "radicals_formed": "[CH2]OCNC(=O)Cc1ccc(C)cc1 + hydrogen atom, [H]", "bond_dissociation_enthalpy_kj_per_mol": 404}
{"bond": "C-H", "radicals_formed": "CO[CH]NC(=O)Cc1ccc(C)cc1 + hydrogen atom, [H]", "bond_dissociation_enthalpy_kj_per_mol": 396}
{"bond": "N-H", "radicals_formed": "COC[N]C(=O)Cc1ccc(C)cc1 + hydrogen atom, [H]", "bond_dissociation_enthalpy_kj_per_mol": 456}
{"bond": "C-H", "radicals_formed": "COCNC(=O)[CH]c1ccc(C)cc1 + hydrogen atom, [H]", "bond_dissociation_enthalpy_kj_per_mol": 366}
{"bond": "C-H", "radicals_formed": "COCNC(=O)Cc1[c]cc(C)cc1 + hydrogen atom, [H]", "bond_dissociation_enthalpy_kj_per_mol": 471}
{"bond": "C-H", "radicals_formed": "COCNC(=O)Cc1c[c]c(C)cc1 + hydrogen atom, [H]", "bond_dissociation_enthalpy_kj_per_mol": 471}
{"bond": "C-H", "radicals_formed": "[CH2]c1ccc(CC(=O)NCOC)cc1 + hydrogen atom, [H]", "bond_dissociation_enthalpy_kj_per_mol": 375}

## CC(C)(C)C1CC(Cl)C(=O)O1

{"bond": "C-C", "radicals_formed": "methyl radical, [CH3] + C[C](C)C1CC(Cl)C(=O)O1", "bond_dissociation_enthalpy_kj_per_mol": 368}
{"bond": "C-C", "radicals_formed": "tert-butyl radical, C[C](C)C + O=C1O[CH]CC1Cl", "bond_dissociation_enthalpy_kj_per_mol": 369}
{"bond": "C-Cl", "radicals_formed": "CC(C)(C)C1C[CH]C(=O)O1 + chlorine atom, [Cl]", "bond_dissociation_enthalpy_kj_per_mol": 318}
{"bond": "C-H", "radicals_formed": "[CH2]C(C)(C)C1CC(Cl)C(=O)O1 + hydrogen atom, [H]", "bond_dissociation_enthalpy_kj_per_mol": 426}
{"bond": "C-H", "radicals_formed": "CC(C)(C)[C]1CC(Cl)C(=O)O1 + hydrogen atom, [H]", "bond_dissociation_enthalpy_kj_per_mol": 406}
{"bond": "C-H", "radicals_formed": "CC(C)(C)C1[CH]C(Cl)C(=O)O1 + hydrogen atom, [H]", "bond_dissociation_enthalpy_kj_per_mol": 411}
{"bond": "C-H", "radicals_formed": "CC(C)(C)C1C[C](Cl)C(=O)O1 + hydrogen atom, [H]", "bond_dissociation_enthalpy_kj_per_mol": 379}